# Conformers of N[C@H](CCC(=O)O)B(O)O, computed (gas phase, atoms numbered as in the SMILES, hydrogens last, machine-learned potential, ±0.1 kcal/mol)

conformer: shape, ΔE (kcal/mol)
- 1: H11-N1-C2-C3 -62°; N1-C2-C3-C4 55°; C2-C3-C4-C5 51°; C3-C4-C5-O6 -100°; C4-C5-O7-H18 -177°; hydrogen bond O9-H···N1 2.22 Å, 0.00
- 2: H11-N1-C2-C3 53°; N1-C2-C3-C4 -66°; C2-C3-C4-C5 176°; C3-C4-C5-O6 -79°; C4-C5-O7-H18 -177°; hydrogen bond O10-H···N1 2.19 Å, 0.61
- 3: H11-N1-C2-C3 -49°; N1-C2-C3-C4 67°; C2-C3-C4-C5 176°; C3-C4-C5-O6 -99°; C4-C5-O7-H18 -177°; hydrogen bond O9-H···N1 2.18 Å, 1.41